## Bond dissociation enthalpy by substituent, computed (isolated molecules, 298.15 K, ±0.5 kcal/mol)

substituent,molecule,product,bond dissociation enthalpy (kcal/mol)
phenyl,SN1CCOC(c2ccccc2)C1,SN1C[CH]OC(c2ccccc2)C1 + [H],95.0
benzyl,SN1CCOC(Cc2ccccc2)C1,SN1C[CH]OC(Cc2ccccc2)C1 + [H],97.0
ethynyl,C#CC1CN(S)CCO1,C#CC1CN(S)C[CH]O1 + [H],97.0
cyclopropyl,SN1CCOC(C2CC2)C1,SN1C[CH]OC(C2CC2)C1 + [H],97.1
tert-butyl,CC(C)(C)C1CN(S)CCO1,CC(C)(C)C1CN(S)C[CH]O1 + [H],97.2
H,SN1CCOCC1,SN1C[CH]OCC1 + [H],97.2
aminomethyl,NCC1CN(S)CCO1,NCC1CN(S)C[CH]O1 + [H],97.4
carboxy,O=C(O)C1CN(S)CCO1,O=C(O)C1CN(S)C[CH]O1 + [H],97.5
ethyl,CCC1CN(S)CCO1,CCC1CN(S)C[CH]O1 + [H],97.7
acetyl,CC(=O)C1CN(S)CCO1,CC(=O)C1CN(S)C[CH]O1 + [H],97.8
acetamido,CC(=O)NC1CN(S)CCO1,CC(=O)NC1CN(S)C[CH]O1 + [H],97.9
trifluoromethyl,FC(F)(F)C1CN(S)CCO1,FC(F)(F)C1CN(S)C[CH]O1 + [H],98.0
methylsulfonyl,CS(=O)(=O)C1CN(S)CCO1,CS(=O)(=O)C1CN(S)C[CH]O1 + [H],98.1
methoxycarbonyl,COC(=O)C1CN(S)CCO1,COC(=O)C1CN(S)C[CH]O1 + [H],98.2
cyano,N#CC1CN(S)CCO1,N#CC1CN(S)C[CH]O1 + [H],98.8
nitro,O=[N+]([O-])C1CN(S)CCO1,O=[N+]([O-])C1CN(S)C[CH]O1 + [H],99.0
fluoro,FC1CN(S)CCO1,FC1CN(S)C[CH]O1 + [H],99.0
chloro,SN1CCOC(Cl)C1,SN1C[CH]OC(Cl)C1 + [H],99.0
amino,NC1CN(S)CCO1,NC1CN(S)C[CH]O1 + [H],99.7
formyl,O=CC1CN(S)CCO1,O=CC1CN(S)C[CH]O1 + [H],100.0

substituent,molecule,product,bond dissociation enthalpy (kcal/mol)
tert-butyl,CC(C)(C)C(Cl)CCO,CC(C)(C)C(Cl)[CH]CO + [H],97.9
allyl,C=CCC(Cl)CCO,C=CCC(Cl)[CH]CO + [H],99.0
propynyl,CC#CC(Cl)CCO,CC#CC(Cl)[CH]CO + [H],99.1
2-oxopropyl,CC(=O)CC(Cl)CCO,CC(=O)CC(Cl)[CH]CO + [H],99.5
H,OCCCCl,OC[CH]CCl + [H],99.6
4-methylphenyl,Cc1ccc(C(Cl)CCO)cc1,Cc1ccc(C(Cl)[CH]CO)cc1 + [H],99.6
4-(trifluoromethyl)phenyl,OCCC(Cl)c1ccc(C(F)(F)F)cc1,OC[CH]C(Cl)c1ccc(C(F)(F)F)cc1 + [H],100.0
carbamoyl,NC(=O)C(Cl)CCO,NC(=O)C(Cl)[CH]CO + [H],100.2
isopropenyl,C=C(C)C(Cl)CCO,C=C(C)C(Cl)[CH]CO + [H],100.3
chloro,OCCC(Cl)Cl,OC[CH]C(Cl)Cl + [H],100.8

substituent,molecule,product,bond dissociation enthalpy (kcal/mol)
tert-butyl,CN(CC(C)(C)C)C(=O)CC=O,[CH3] + CC(C)(C)C[N]C(=O)CC=O,88.4
aminomethyl,CN(CCN)C(=O)CC=O,[CH3] + NCC[N]C(=O)CC=O,89.2
acetyl,CC(=O)CN(C)C(=O)CC=O,CC(=O)C[N]C(=O)CC=O + [CH3],89.7
isopropyl,CC(C)CN(C)C(=O)CC=O,CC(C)C[N]C(=O)CC=O + [CH3],89.8
cyano,CN(CC#N)C(=O)CC=O,[CH3] + N#CC[N]C(=O)CC=O,89.9
methyl,CCN(C)C(=O)CC=O,CC[N]C(=O)CC=O + [CH3],90.0
formyl,CN(CC=O)C(=O)CC=O,[CH3] + O=CC[N]C(=O)CC=O,90.0
carbamoyl,CN(CC(N)=O)C(=O)CC=O,[CH3] + NC(=O)C[N]C(=O)CC=O,90.0
dimethylamino,CN(C)CN(C)C(=O)CC=O,CN(C)C[N]C(=O)CC=O + [CH3],90.2
methoxycarbonyl,COC(=O)CN(C)C(=O)CC=O,COC(=O)C[N]C(=O)CC=O + [CH3],90.2
carboxy,CN(CC(=O)O)C(=O)CC=O,[CH3] + O=CCC(=O)[N]CC(=O)O,90.6
hydroxy,CN(CO)C(=O)CC=O,[CH3] + O=CCC(=O)[N]CO,91.0
phenyl,CN(Cc1ccccc1)C(=O)CC=O,[CH3] + O=CCC(=O)[N]Cc1ccccc1,91.1
trifluoromethyl,CN(CC(F)(F)F)C(=O)CC=O,[CH3] + O=CCC(=O)[N]CC(F)(F)F,91.3
ethynyl,C#CCN(C)C(=O)CC=O,C#CC[N]C(=O)CC=O + [CH3],91.5
benzyl,CN(CCc1ccccc1)C(=O)CC=O,[CH3] + O=CCC(=O)[N]CCc1ccccc1,91.7
methylsulfonyl,CN(CS(C)(=O)=O)C(=O)CC=O,[CH3] + CS(=O)(=O)C[N]C(=O)CC=O,93.0
bromo,CN(CBr)C(=O)CC=O,[CH3] + O=CCC(=O)[N]CBr,93.1
nitro,CN(C[N+](=O)[O-])C(=O)CC=O,[CH3] + O=CCC(=O)[N]C[N+](=O)[O-],93.5
chloro,CN(CCl)C(=O)CC=O,[CH3] + O=CCC(=O)[N]CCl,93.5